Geometry (calculated, gas phase, Å, at the energy minimum)

OC[C@H](F)CCl, C3H6ClFO

Rotational constants (GHz): 4.369, 1.748, 1.427

12
OC[C@H](F)CCl C3H6ClFO
H -0.4787 2.2286 0.1793
F -0.6562 0.4203 -1.5748
O 1.4242 -1.0888 -0.4871
C 0.0037 1.3045 0.4789
H 1.3963 -0.9141 -1.4308
H 1.0649 1.3386 0.2566
H -1.6865 0.0234 0.1124
H -0.4565 -1.9654 -0.5600
C -0.6493 0.1254 -0.2078
C 0.0907 -1.1806 -0.0327
Cl -0.1816 1.1424 2.2417
H 0.1290 -1.4342 1.0242

OC[C@H](F)COc1ccccc1, C9H11FO2

Rotational constants (GHz): 2.375, 0.405, 0.388

23
OC[C@H](F)COc1ccccc1 C9H11FO2
C 2.7243 1.4911 -0.5413
H -2.1973 -1.2888 1.4987
H -2.7563 -0.9835 -0.9186
H 3.6575 1.2113 -1.0093
C 2.6223 2.6935 0.1404
O -1.3042 -3.0851 1.2589
O -0.6943 0.2118 -0.0632
C 1.4106 3.0376 0.7381
C -1.9757 -1.6674 -0.5840
H -0.4118 -0.8702 -1.8094
H 1.7374 -0.3054 -1.1711
H 0.1521 -1.6646 -0.3148
H 3.4720 3.3568 0.2080
H 1.3166 3.9718 1.2734
H -1.3674 -3.8460 0.6770
C -2.2582 -2.1393 0.8228
F -2.0003 -2.7855 -1.4202
C -0.6176 -1.0231 -0.7479
H -0.6262 2.4392 1.1122
H -3.2702 -2.5489 0.8649
C 0.3198 2.1889 0.6542
C 1.6345 0.6253 -0.6354
C 0.4323 0.9803 -0.0333

OC[C@H](F)Cc1cccs1, C7H9FOS

Rotational constants (GHz): 2.279, 0.686, 0.578

19
OC[C@H](F)Cc1cccs1 C7H9FOS
C 0.8217 1.4548 0.1955
H 1.5941 1.0624 0.8407
C -0.6445 3.0205 -0.6798
O 0.8548 -1.9735 1.6018
H -0.6400 -0.6167 1.5566
H -1.1802 3.9343 -0.8709
C 0.3384 2.7917 0.2394
H -1.6148 -1.3764 -0.5934
H -1.1958 -2.2962 1.6173
C 0.2023 0.6920 -0.7560
H 0.7061 3.5469 0.9162
H 1.0204 -2.8688 1.2970
F -0.3783 -2.9580 -0.7361
C -0.5917 -1.6388 -0.3167
H 0.3177 -0.9604 -2.1159
H 1.4119 -1.0468 -0.7362
C -0.4506 -1.6225 1.1879
S -0.9808 1.6155 -1.5986
C 0.4091 -0.7600 -1.0487

OC[C@H](F)c1ccc(C(F)(F)F)cc1, C9H8F4O

Rotational constants (GHz): 1.983, 0.278, 0.265

22
OC[C@H](F)c1ccc(C(F)(F)F)cc1 C9H8F4O
F 2.2851 1.1855 1.5869
C -3.5352 -0.0512 -0.8147
H 0.9497 -0.0183 -1.9934
C 0.2141 0.0859 -1.2062
C 2.0896 0.4907 0.3934
C -2.0764 0.0698 -0.4889
C -1.1320 -0.0755 -1.4998
C -0.3284 0.5302 1.0966
F -4.2524 -0.4476 0.2414
H 2.6120 1.0515 -0.3827
F -4.0500 1.1201 -1.2171
H 2.2168 -1.3987 1.3730
C 0.6233 0.3854 0.0923
H 2.6120 -1.4427 -0.3514
O 4.1167 -0.7648 0.8081
H -1.4470 -0.3105 -2.5058
H -0.0126 0.7728 2.1001
H 4.2333 -0.2517 1.6111
C 2.7334 -0.8697 0.5662
F -3.7548 -0.9285 -1.8001
C -1.6788 0.3772 0.8061
H -2.4183 0.4900 1.5849

OCC[C@H](F)CCl, C4H8ClFO

Rotational constants (GHz): 4.605, 1.010, 0.866

15
OCC[C@H](F)CCl C4H8ClFO
H -0.4273 1.4007 0.3223
C -0.5249 0.4846 -0.2636
Cl 2.1942 0.6317 -2.0557
C 0.6914 -0.3828 -0.0500
H -1.8627 -1.2008 -0.3649
H -2.6665 0.3640 -0.2887
O -2.0426 -0.3004 1.4961
H -1.2654 -0.7068 1.8851
H -0.5462 0.7630 -1.3185
H 2.0642 1.2579 0.2084
H 2.8355 -0.3285 -0.0124
C 2.0112 0.3082 -0.3161
F 0.7428 -0.7831 1.2965
C -1.8285 -0.2093 0.1012
H 0.6248 -1.2983 -0.6399

OCC[C@H](F)CS, C4H9FOS

Rotational constants (GHz): 4.550, 1.010, 0.962

16
OCC[C@H](F)CS C4H9FOS
C 1.3491 0.3851 1.3983
H -3.2633 0.1148 -0.8709
H 3.0908 0.6283 -0.1739
H -1.6578 -1.3923 -1.7245
H 1.5834 1.3438 1.8552
O -2.5121 -0.1182 -0.3248
H -1.2237 0.3183 -1.8960
F 0.6388 1.4854 -0.5628
H 1.0250 -0.2926 2.1875
S 2.8641 -0.3403 0.7193
C 0.2217 0.5618 0.4036
C -0.2156 -0.7007 -0.3005
H -0.4555 -1.4550 0.4518
H 0.6112 -1.0791 -0.9005
H -0.6284 1.0171 0.9133
C -1.4277 -0.4765 -1.1753